Geometry and vibrations, computed (gas phase, Å, at the energy minimum)

CN(C)c1c(F)c([N+](=O)[O-])c([N+](=O)[O-])c(N)c1C(F)(F)F, C9H8F4N4O4:

Harmonic vibrations (cm^-1): 39, 47, 53, 69, 86, 100, 118, 152, 159, 171, 189, 216, 236, 239, 251, 265, 281, 290, 297, 332, 338, 344, 369, 412, 433, 445, 470, 485, 513, 554, 579, 602, 630, 662, 684, 718, 749, 751, 783, 790, 823, 873, 906, 985, 1016, 1098, 1120, 1129, 1140, 1153, 1167, 1182, 1211, 1271, 1294, 1316, 1351, 1369, 1386, 1446, 1460, 1472, 1480, 1494, 1503, 1515, 1519, 1561, 1583, 1621, 1627, 1652, 1663, 3025, 3028, 3086, 3092, 3158, 3161, 3576, 3745
Zero-point energy: 120.3 kcal/mol
Entropy at 298.15 K (vibrations below 60 cm^-1 counted as 60): 597.2 J/(mol K)
Rotational constants (GHz): 0.450, 0.274, 0.186

29
CN(C)c1c(F)c([N+](=O)[O-])c([N+](=O)[O-])c(N)c1C(F)(F)F
C 2.39 -1.98 0.75
N 1.45 -0.95 1.15
C 1.67 -0.42 2.48
C 0.55 -0.40 0.28
C 0.96 -0.15 -1.05
F 2.23 -0.40 -1.40
C 0.15 0.48 -1.94
N 0.76 0.80 -3.24
O 0.99 -0.13 -3.98
O 1.02 1.98 -3.44
C -1.10 0.97 -1.56
N -1.94 1.56 -2.58
O -1.71 1.25 -3.74
O -2.85 2.32 -2.24
C -1.55 0.79 -0.24
N -2.72 1.33 0.18
C -0.75 -0.00 0.63
C -1.38 -0.48 1.92
F -2.67 -0.84 1.72
F -0.79 -1.55 2.44
F -1.41 0.47 2.87
H 3.40 -1.59 0.62
H 2.07 -2.45 -0.17
H 2.41 -2.74 1.53
H 1.05 0.46 2.64
H 1.44 -1.16 3.25
H 2.71 -0.12 2.58
H -3.24 1.88 -0.48
H -3.15 1.04 1.03

CN(C)c1c(F)cc(N)cc1F, C8H10F2N2:

Harmonic vibrations (cm^-1): 58, 82, 179, 205, 218, 239, 248, 273, 274, 300, 316, 346, 370, 451, 477, 516, 575, 588, 605, 641, 659, 718, 749, 839, 845, 976, 1021, 1042, 1082, 1124, 1126, 1169, 1181, 1198, 1230, 1260, 1320, 1357, 1408, 1449, 1474, 1492, 1501, 1503, 1511, 1525, 1560, 1633, 1664, 1693, 2972, 3002, 3078, 3082, 3134, 3138, 3203, 3204, 3571, 3674
Zero-point energy: 109.1 kcal/mol
Entropy at 298.15 K (vibrations below 60 cm^-1 counted as 60): 437.0 J/(mol K)
Rotational constants (GHz): 1.474, 0.750, 0.532

22
CN(C)c1c(F)cc(N)cc1F
C -0.13 -2.64 0.65
N -0.91 -1.57 0.06
C -2.27 -1.52 0.59
C -0.22 -0.35 -0.08
C 0.72 -0.21 -1.10
F 0.94 -1.27 -1.90
C 1.45 0.94 -1.34
C 1.23 2.06 -0.55
N 1.98 3.22 -0.74
C 0.30 1.98 0.49
C -0.37 0.79 0.71
F -1.22 0.75 1.75
H 0.05 -2.49 1.73
H 0.84 -2.71 0.15
H -0.65 -3.58 0.52
H -2.31 -1.42 1.68
H -2.77 -2.44 0.30
H -2.80 -0.68 0.15
H 2.16 0.95 -2.15
H 2.33 3.34 -1.67
H 1.54 4.06 -0.40
H 0.11 2.81 1.15